**Bond strengths, calculated (isolated molecules, 298.15 K, some bonds left out, ±0.03 eV)**

C#CC1CC(S)CCC1Cc1ccccc1

bond: radicals formed, bond dissociation enthalpy (eV)
C-C: [C]#C + SC1C[CH]C(Cc2ccccc2)CC1, 5.437
C-S: C#CC1C[CH]CCC1Cc1ccccc1 + [SH], 3.269
C-C: C#CC1[CH]CCC(S)C1 + [CH2]c1ccccc1, 3.462
C-C: C#CC1CC(S)CCC1[CH2] + [c]1ccccc1, 4.528
C-H: [C]#CC1CC(S)CCC1Cc1ccccc1 + [H], 5.761
C-H: C#C[C]1CC(S)CCC1Cc1ccccc1 + [H], 3.823
C-H: C#CC1[CH]C(S)CCC1Cc1ccccc1 + [H], 4.340
C-H: C#CC1C[C](S)CCC1Cc1ccccc1 + [H], 4.065
S-H: C#CC1CC([S])CCC1Cc1ccccc1 + [H], 3.800
C-H: C#CC1CC(S)[CH]CC1Cc1ccccc1 + [H], 4.311
C-H: C#CC1CC(S)C[CH]C1Cc1ccccc1 + [H], 4.317
C-H: C#CC1CC(S)CC[C]1Cc1ccccc1 + [H], 4.281
C-H: C#CC1CC(S)CCC1[CH]c1ccccc1 + [H], 3.898
C-H: C#CC1CC(S)CCC1Cc1[c]cccc1 + [H], 4.883
C-H: C#CC1CC(S)CCC1Cc1c[c]ccc1 + [H], 4.877
C-H: C#CC1CC(S)CCC1Cc1cc[c]cc1 + [H], 4.894

C#CC1CC(c2ccccc2)CCC1F

C-C: [C]#C + FC1[CH]CC(c2ccccc2)CC1, 5.410
C-C: C#CC1C[CH]CCC1F + [c]1ccccc1, 4.447
C-F: C#CC1[CH]CCC(c2ccccc2)C1 + [F], 5.021
C-H: [C]#CC1CC(c2ccccc2)CCC1F + [H], 5.774
C-H: C#C[C]1CC(c2ccccc2)CCC1F + [H], 3.833
C-H: C#CC1[CH]C(c2ccccc2)CCC1F + [H], 4.368
C-H: C#CC1C[C](c2ccccc2)CCC1F + [H], 3.845
C-H: C#CC1CC(c2[c]cccc2)CCC1F + [H], 4.881
C-H: C#CC1CC(c2c[c]ccc2)CCC1F + [H], 4.875
C-H: C#CC1CC(c2cc[c]cc2)CCC1F + [H], 4.895
C-H: C#CC1CC(c2ccccc2)[CH]CC1F + [H], 4.309
C-H: C#CC1CC(c2ccccc2)C[CH]C1F + [H], 4.351
C-H: C#CC1CC(c2ccccc2)CC[C]1F + [H], 4.331

C#CC1CCC(Br)C(C(F)(F)F)C1

C-C: [C]#C + FC(F)(F)C1C[CH]CCC1Br, 5.399
C-Br: C#CC1CC[CH]C(C(F)(F)F)C1 + [Br], 2.998
C-C: C#CC1C[CH]C(Br)CC1 + F[C](F)F, 4.090
C-F: C#CC1CCC(Br)C([C](F)F)C1 + [F], 5.454
C-H: [C]#CC1CCC(Br)C(C(F)(F)F)C1 + [H], 5.772
C-H: C#C[C]1CCC(Br)C(C(F)(F)F)C1 + [H], 3.820
C-H: C#CC1[CH]CC(Br)C(C(F)(F)F)C1 + [H], 4.384
C-H: C#CC1C[CH]C(Br)C(C(F)(F)F)C1 + [H], 4.223
C-H: C#CC1CC[C](Br)C(C(F)(F)F)C1 + [H], 4.265
C-H: C#CC1CCC(Br)[C](C(F)(F)F)C1 + [H], 4.156
C-H: C#CC1[CH]C(C(F)(F)F)C(Br)CC1 + [H], 4.426

C#CC1CCC(C#C)C(C=O)C1

C-C: [C]#C + C#CC1CC[CH]CC1C=O, 5.393
C-C: C#CC1CC[CH]C(C=O)C1 + [C]#C, 5.388
C-C: C#CC1[CH]CC(C#C)CC1 + [CH]=O, 3.604
C-H: [C]#CC1CCC(C#C)C(C=O)C1 + [H], 5.759
C-H: C#C[C]1CCC(C#C)C(C=O)C1 + [H], 3.792
C-H: C#CC1[CH]CC(C#C)C(C=O)C1 + [H], 4.371
C-H: C#CC1C[CH]C(C#C)C(C=O)C1 + [H], 4.368
C-H: C#C[C]1CCC(C#C)CC1C=O + [H], 3.798
C-H: [C]#CC1CCC(C#C)CC1C=O + [H], 5.764
C-H: C#CC1CCC(C#C)[C](C=O)C1 + [H], 3.825
C-H: C#CC1CCC(C#C)C([C]=O)C1 + [H], 3.878
C-H: C#CC1[CH]C(C=O)C(C#C)CC1 + [H], 4.373

C#CC1CCC(C(=O)O)C(NC(C)=O)C1

C-C: [C]#C + CC(=O)NC1C[CH]CCC1C(=O)O, 5.379
C-C: C#CC1CC[CH]C(NC(C)=O)C1 + O=[C]O, 4.036
C-O: C#CC1CCC([C]=O)C(NC(C)=O)C1 + [OH], 4.741
C-N: C#CC1C[CH]C(C(=O)O)CC1 + CC([NH])=O, 4.228
C-N: C#CC1CCC(C(=O)O)C([NH])C1 + C[C]=O, 4.236
C-C: C#CC1CCC(C(=O)O)C(N[C]=O)C1 + [CH3], 3.839
C-H: [C]#CC1CCC(C(=O)O)C(NC(C)=O)C1 + [H], 5.780
C-H: C#C[C]1CCC(C(=O)O)C(NC(C)=O)C1 + [H], 3.788
C-H: C#CC1[CH]CC(C(=O)O)C(NC(C)=O)C1 + [H], 4.355
C-H: C#CC1C[CH]C(C(=O)O)C(NC(C)=O)C1 + [H], 4.344
O-H: C#CC1CCC(C([O])=O)C(NC(C)=O)C1 + [H], 4.767
C-H: C#CC1CCC(C(=O)O)[C](NC(C)=O)C1 + [H], 4.134
N-H: C#CC1CCC(C(=O)O)C([N]C(C)=O)C1 + [H], 4.645
C-H: C#CC1CCC(C(=O)O)C(NC([CH2])=O)C1 + [H], 4.269
C-H: C#CC1[CH]C(NC(C)=O)C(C(=O)O)CC1 + [H], 4.384

C#CC1CCC(C(=O)OC)C(SC)C1

C-C: [C]#C + COC(=O)C1CC[CH]CC1SC, 5.393
C-C: C#CC1CC[CH]C(SC)C1 + CO[C]=O, 3.985
C-O: C#CC1CCC([C]=O)C(SC)C1 + C[O], 4.389
C-O: C#CC1CCC(C([O])=O)C(SC)C1 + [CH3], 3.846
C-S: C#CC1C[CH]C(C(=O)OC)CC1 + C[S], 3.175
C-S: C#CC1CCC(C(=O)OC)C([S])C1 + [CH3], 3.208
C-H: [C]#CC1CCC(C(=O)OC)C(SC)C1 + [H], 5.775
C-H: C#C[C]1CCC(C(=O)OC)C(SC)C1 + [H], 3.795
C-H: C#CC1[CH]CC(C(=O)OC)C(SC)C1 + [H], 4.344
C-H: C#CC1C[CH]C(C(=O)OC)C(SC)C1 + [H], 4.329
C-H: C#CC1CC[C](C(=O)OC)C(SC)C1 + [H], 3.907
C-H: C#CC1CCC(C(=O)O[CH2])C(SC)C1 + [H], 4.332
C-H: C#CC1CCC(C(=O)OC)[C](SC)C1 + [H], 4.018
C-H: C#CC1CCC(C(=O)OC)C(S[CH2])C1 + [H], 4.126
C-H: C#CC1[CH]C(SC)C(C(=O)OC)CC1 + [H], 4.319

C#CC1CCC(C)CC1C

C-C: [C]#C + CC1[CH]CCC(C)C1, 5.415
C-C: C#CC1CC[CH]CC1C + [CH3], 3.880
C-C: C#CC1[CH]CC(C)CC1 + [CH3], 3.913
C-H: [C]#CC1CCC(C)CC1C + [H], 5.767
C-H: C#C[C]1CCC(C)CC1C + [H], 3.798
C-H: C#CC1[CH]CC(C)CC1C + [H], 4.327
C-H: C#CC1C[CH]C(C)CC1C + [H], 4.307
C-H: C#CC1CC[C](C)CC1C + [H], 4.224
C-H: C#CC1CCC([CH2])CC1C + [H], 4.414
C-H: C#CC1CCC(C)[CH]C1C + [H], 4.312
C-H: C#CC1CCC(C)C[C]1C + [H], 4.253
C-H: C#CC1CCC(C)CC1[CH2] + [H], 4.415